Computed bonds broken and formed (gas phase, 298.15 K, bond dissociation enthalpies in kcal/mol, ±0.5 kcal/mol)

CC(=O)C(O)c1ccc(N)cc1 + ClCl (chlorine) → CC(=O)C(O)c1ccc(Cl)cc1 + NCl
Broken: C-N in CC(=O)C(O)c1ccc(N)cc1 104.6, Cl-Cl in ClCl (chlorine) 57.8
Formed: C-Cl in CC(=O)C(O)c1ccc(Cl)cc1 97.0, N-Cl in NCl 61.3
ΔH = 162.4 - 158.3 = 4.1 kcal/mol

CC(=O)C(O)c1ccco1 + O (water) → OC(O)c1ccco1 + CC=O (acetaldehyde)
Broken: C-C in CC(=O)C(O)c1ccco1 67.1, O-H in O (water) 118.6
Formed: C-O in OC(O)c1ccco1 83.6, C-H in CC=O (acetaldehyde) 89.1
ΔH = 185.7 - 172.7 = 13.0 kcal/mol

CC(=O)C(O)c1ccncc1 + Br (hydrogen bromide) → CC(=O)C(O)Br + c1ccncc1 (pyridine)
Broken: C-C in CC(=O)C(O)c1ccncc1 83.7, Br-H in Br (hydrogen bromide) 87.2
Formed: C-Br in CC(=O)C(O)Br 53.4, C-H in c1ccncc1 (pyridine) 111.9
ΔH = 170.9 - 165.3 = 5.6 kcal/mol